Computed reaction energies (isolated molecules, 298.15 K, from a machine-learned potential, ±0.5 kcal/mol):

{"reaction": "N#CCC=CP + ClCl -> N#CC(Cl)C=CP + Cl", "heat_of_reaction_kcal_per_mol": -23.1}
{"reaction": "N#CCC=CP + O -> N#CCCC(O)P", "heat_of_reaction_kcal_per_mol": -9.6}
{"reaction": "N#CCC=CP + C=CC=C -> N#CCC1CC=CCC1P", "heat_of_reaction_kcal_per_mol": -40.4}
{"reaction": "N#CCC=CP + Cl -> N#CCCC(P)Cl", "heat_of_reaction_kcal_per_mol": -14.2}
{"reaction": "NC(=O)C=CP + C -> C=CP + CC(N)=O", "heat_of_reaction_kcal_per_mol": 6.3}
{"reaction": "NC(=O)C=CP + Cl -> NC(=O)C(Cl)CP", "heat_of_reaction_kcal_per_mol": -12.7}
{"reaction": "NC(=O)C=CP + O -> N + O=C(O)C=CP", "heat_of_reaction_kcal_per_mol": 1.0}
{"reaction": "NC(=O)C=CP + Br -> NC(=O)CC(P)Br", "heat_of_reaction_kcal_per_mol": -14.0}